**Conformers (calculated, gas phase, atoms numbered as in the SMILES, hydrogens last, ±0.4 kJ/mol)**

C=C[C@@H]1CC[C@@H]2[C@@H](S)[C@H](OCC)CO[C@@H]2C[C@@H]1CO

conformer,shape,energy above the lowest (kJ/mol)
1,C1-C2-C3-C4 -112°; C6-C7-S8-H30 45°; C7-C9-O10-C11 129°; C9-O10-C11-C12 177°; C16-C17-C18-O19 70°; C5 on C6 equatorial; S8 on C7 equatorial; O10 on C9 equatorial; C16 on C15 axial,0.00
2,C1-C2-C3-C4 -118°; C6-C7-S8-H30 42°; C7-C9-O10-C11 143°; C9-O10-C11-C12 179°; C16-C17-C18-O19 177°; C5 on C6 equatorial; S8 on C7 equatorial; O10 on C9 equatorial; C16 on C15 axial,1.46
3,C1-C2-C3-C4 8°; C6-C7-S8-H30 176°; C7-C9-O10-C11 130°; C9-O10-C11-C12 71°; C16-C17-C18-O19 71°; C5 on C6 equatorial; S8 on C7 equatorial; O10 on C9 equatorial; C16 on C15 axial,2.45
4,C1-C2-C3-C4 2°; C6-C7-S8-H30 170°; C7-C9-O10-C11 160°; C9-O10-C11-C12 -179°; C16-C17-C18-O19 164°,8.55
5,C1-C2-C3-C4 9°; C6-C7-S8-H30 174°; C7-C9-O10-C11 130°; C9-O10-C11-C12 71°; C16-C17-C18-O19 53°; C5 on C6 equatorial; S8 on C7 equatorial; O10 on C9 equatorial; C16 on C15 axial,9.17

C=C[C@@H]1CC[C@@H]2[C@H](S)[C@H](OCC)CO[C@H]2C[C@H]1CO

conformer,shape,energy above the lowest (kJ/mol)
1,C1-C2-C3-C4 -113°; C6-C7-S8-H30 -153°; C7-C9-O10-C11 68°; C9-O10-C11-C12 175°; C16-C17-C18-O19 -59°; C5 on C6 equatorial; S8 on C7 axial; O10 on C9 equatorial; C16 on C15 equatorial,0.00
2,C1-C2-C3-C4 -111°; C6-C7-S8-H30 -159°; C7-C9-O10-C11 80°; C9-O10-C11-C12 80°; C16-C17-C18-O19 70°; C5 on C6 equatorial; S8 on C7 axial; O10 on C9 equatorial; C16 on C15 equatorial,3.90
3,C1-C2-C3-C4 -112°; C6-C7-S8-H30 51°; C7-C9-O10-C11 167°; C9-O10-C11-C12 -168°; C16-C17-C18-O19 -160°; C5 on C6 equatorial; S8 on C7 axial; O10 on C9 equatorial; C16 on C15 equatorial,9.15
4,C1-C2-C3-C4 -116°; C6-C7-S8-H30 -154°; C7-C9-O10-C11 73°; C9-O10-C11-C12 76°; C16-C17-C18-O19 -161°; C5 on C6 equatorial; S8 on C7 axial; O10 on C9 equatorial; C16 on C15 equatorial,11.57
5,C1-C2-C3-C4 -115°; C6-C7-S8-H30 -168°; C7-C9-O10-C11 149°; C9-O10-C11-C12 -84°; C16-C17-C18-O19 61°; C5 on C6 equatorial; S8 on C7 axial; O10 on C9 equatorial; C16 on C15 equatorial,11.60

C=C[C@@H]1CC[C@@H]2[C@H](CC[C@@H]2P(C)C)O1

conformer,shape,energy above the lowest (kJ/mol)
1,C1-C2-C3-C4 122°; C9-C10-P11-C12 64°; C2 on C3 equatorial; C10 on C6 equatorial; C8 on C7 equatorial,0.00
2,C1-C2-C3-C4 -110°; C9-C10-P11-C12 64°; C2 on C3 equatorial; C10 on C6 equatorial; C8 on C7 equatorial,1.42
3,C1-C2-C3-C4 121°; C9-C10-P11-C12 54°; C2 on C3 equatorial; C10 on C6 equatorial; C8 on C7 equatorial,5.31
4,C1-C2-C3-C4 -111°; C9-C10-P11-C12 -48°; C2 on C3 equatorial; C10 on C6 equatorial; C8 on C7 equatorial,6.69
5,C1-C2-C3-C4 121°; C9-C10-P11-C12 -180°; C2 on C3 equatorial; C10 on C6 equatorial; C8 on C7 equatorial,15.37

C=C[C@@H]1CC[C@@H]2[C@H](CC[C@H]2P(C)C)O1

conformer,shape,energy above the lowest (kJ/mol)
1,C1-C2-C3-C4 120°; C9-C10-P11-C12 -65°; C2 on C3 equatorial; C10 on C6 equatorial; C8 on C7 equatorial,0.00
2,C1-C2-C3-C4 -111°; C9-C10-P11-C12 -65°; C2 on C3 equatorial; C10 on C6 equatorial; C8 on C7 equatorial,1.24
3,C1-C2-C3-C4 121°; C9-C10-P11-C12 52°; C2 on C3 equatorial; C10 on C6 equatorial; C8 on C7 equatorial,1.82
4,C1-C2-C3-C4 -13°; C9-C10-P11-C12 -65°; C2 on C3 equatorial; C10 on C6 equatorial; C8 on C7 equatorial,3.19
5,C1-C2-C3-C4 123°; C9-C10-P11-C12 65°; C2 on C3 equatorial; C10 on C6 equatorial; C8 on C7 equatorial,5.78